Conformers, calculated (isolated molecules, atoms numbered as in the SMILES, hydrogens last, from a machine-learned potential, ±0.1 kcal/mol)

CS[C@@H]1CC[C@@H]2CS[C@@H](S(C)(=O)=O)C[C@H]2NC1

conformer,shape,relative energy (kcal/mol)
1,C1-S2-C3-C4 54°; S8-C9-S10-C11 65°; C5 on C6 equatorial; S10 on C9 equatorial; N16 on C15 equatorial,0.00
2,C1-S2-C3-C4 -73°; S8-C9-S10-C11 -56°; C5 on C6 equatorial; S10 on C9 equatorial; N16 on C15 equatorial,0.04
3,C1-S2-C3-C4 -169°; S8-C9-S10-C11 -56°,0.29
4,C1-S2-C3-C4 -56°; S8-C9-S10-C11 -60°; C5 on C6 equatorial; S10 on C9 equatorial; N16 on C15 equatorial,0.53
5,C1-S2-C3-C4 -72°; S8-C9-S10-C11 -58°; C5 on C6 equatorial; S10 on C9 equatorial; N16 on C15 equatorial,0.57

CC(=O)c1cccc(CCc2ncccc2/C(=N/O)C(F)(F)F)c1

conformer,shape,relative energy (kcal/mol)
1,C1-C2-C4-C5 157°; C7-C8-C9-C10 92°; C8-C9-C10-C11 81°; C9-C10-C11-N12 74°; C15-C16-C17-N18 -57°; hydrogen bond O19-H···O3 2.03 Å,0.00
2,C1-C2-C4-C5 179°; C7-C8-C9-C10 87°; C8-C9-C10-C11 66°; C9-C10-C11-N12 73°; C15-C16-C17-N18 -57°,0.98
3,C1-C2-C4-C5 -178°; C7-C8-C9-C10 102°; C8-C9-C10-C11 -61°; C9-C10-C11-N12 -64°; C15-C16-C17-N18 -122°,2.62
4,C1-C2-C4-C5 -179°; C7-C8-C9-C10 102°; C8-C9-C10-C11 170°; C9-C10-C11-N12 92°; C15-C16-C17-N18 -72°,3.50

CC(=O)c1cccc(CCc2ncccc2/C(=N\O)C(F)(F)F)c1

conformer,shape,relative energy (kcal/mol)
1,C1-C2-C4-C5 24°; C7-C8-C9-C10 124°; C8-C9-C10-C11 -61°; C9-C10-C11-N12 -37°; C15-C16-C17-N18 101°; hydrogen bond O19-H···O3 1.90 Å,0.00
2,C1-C2-C4-C5 175°; C7-C8-C9-C10 100°; C8-C9-C10-C11 -67°; C9-C10-C11-N12 -59°; C15-C16-C17-N18 83°,2.85
3,C1-C2-C4-C5 -176°; C7-C8-C9-C10 90°; C8-C9-C10-C11 64°; C9-C10-C11-N12 55°; C15-C16-C17-N18 116°,3.06

Cc1cccc(C(C)(C)C)c1Nc1cc(B(O)O)ccc1CCO

conformer,shape,relative energy (kcal/mol)
1,C5-C6-C7-C8 1°; C6-C11-N12-C13 105°; C11-N12-C13-C14 -9°; C14-C15-B16-O17 155°; C15-B16-O17-H42 -5°; hydrogen bond N12-H···O24 2.02 Å,0.00
2,C5-C6-C7-C8 0°; C6-C11-N12-C13 107°; C11-N12-C13-C14 -20°; C14-C15-B16-O17 180°; C15-B16-O17-H42 180°,1.65
3,C5-C6-C7-C8 124°; C6-C11-N12-C13 108°; C11-N12-C13-C14 1°; C14-C15-B16-O17 2°; C15-B16-O17-H42 -180°,3.04
4,C5-C6-C7-C8 1°; C6-C11-N12-C13 107°; C11-N12-C13-C14 -20°; C14-C15-B16-O17 0°; C15-B16-O17-H42 -180°,3.43
5,C5-C6-C7-C8 0°; C6-C11-N12-C13 134°; C11-N12-C13-C14 139°; C14-C15-B16-O17 -179°; C15-B16-O17-H42 0°,4.20

O=C(C[C@@H]1CCC[C@@H]1Br)[C@H]1CS[C@H]2CNCO[C@@H]21

conformer,shape,relative energy (kcal/mol)
1,O1-C2-C3-C4 3°; C2-C3-C4-C5 -176°; O1-C2-C10-C11 -37°; S12 on C13 equatorial; C10 on C18 equatorial,0.00
2,O1-C2-C3-C4 29°; C2-C3-C4-C5 -173°; O1-C2-C10-C11 130°; S12 on C13 equatorial; C10 on C18 equatorial,1.29
3,O1-C2-C3-C4 -2°; C2-C3-C4-C5 -173°; O1-C2-C10-C11 89°; S12 on C13 equatorial; C10 on C18 equatorial,1.93
4,O1-C2-C3-C4 -8°; C2-C3-C4-C5 -75°; O1-C2-C10-C11 91°; S12 on C13 equatorial; C10 on C18 equatorial,3.79

O=C(C[C@@H]1CCC[C@H]1Br)[C@@H]1CS[C@@H]2CNCO[C@@H]21

conformer,shape,relative energy (kcal/mol)
1,O1-C2-C3-C4 -5°; C2-C3-C4-C5 -68°; O1-C2-C10-C11 -157°; S12 on C13 axial; C10 on C18 equatorial,0.00
2,O1-C2-C3-C4 -7°; C2-C3-C4-C5 -67°; O1-C2-C10-C11 -158°; S12 on C13 axial; C10 on C18 equatorial,0.02
3,O1-C2-C3-C4 27°; C2-C3-C4-C5 178°; O1-C2-C10-C11 -4°; S12 on C13 axial; C10 on C18 equatorial,0.62
4,O1-C2-C3-C4 94°; C2-C3-C4-C5 -66°; O1-C2-C10-C11 -155°; S12 on C13 axial; C10 on C18 equatorial,1.41
5,O1-C2-C3-C4 103°; C2-C3-C4-C5 -65°; O1-C2-C10-C11 156°; S12 on C13 axial; C10 on C18 equatorial,1.99